**Calculated heats of reaction (gas phase, 298.15 K, from a machine-learned potential, ±0.6 kcal/mol)**

reaction: type | reaction enthalpy (kcal/mol) | Gibbs energy of reaction (kcal/mol)
C=CCC1OC1C1CC1 + hydrogen bromide, Br ⇌ BrCCCC1OC1C1CC1: addition of hydrogen bromide to the C=C bond | -17.5 | -6.5
C=CCC1OC1C1CC1 + methane, C ⇌ propene, C=CC + CC1OC1C1CC1: exchange of groups with methane | 2.1 | 0.4
C=CCC1OC1C1CC1 + chlorine, ClCl ⇌ C=CCC1(Cl)OC1C1CC1 + hydrogen chloride, Cl: chlorination of a saturated carbon | -31.8 | -31.2
C=CCC1OC1C1CC1 + bromine, BrBr ⇌ BrCC(Br)CC1OC1C1CC1: addition of bromine to the C=C bond | -29.4 | -17.6
C=CCCOCC(C)C + hydrogen chloride, Cl ⇌ CC(C)COCCC(C)Cl: addition of hydrogen chloride to the C=C bond | -18.9 | -7.8
C=CCCOCC(C)C + water, O ⇌ CC(C)COCCCCO: addition of water to the C=C bond | -9.5 | 2.7
C=CCCOCC(C)C + methane, C ⇌ propene, C=CC + CCOCC(C)C: exchange of groups with methane | 2.2 | -0.1
C=CCCOCC(C)C + hydrogen, [H][H] ⇌ CCCCOCC(C)C: hydrogenation of the C=C bond | -30.2 | -21.7
CNC(=O)C(N)CO + chlorine, ClCl ⇌ NC(CO)C(=O)NCCl + hydrogen chloride, Cl: chlorination of a saturated carbon | -29.2 | -27.9
CNC(=O)C(N)CO + water, O ⇌ methylamine, CN + NC(CO)C(=O)O: hydrolysis of the C(=O)-N bond | 9.2 | 8.6
CNC(=O)C(N)CO ⇌ CNC(=O)C(N)C=O + hydrogen, [H][H]: loss of hydrogen from the alcohol | 18.6 | 9.6
CNC(=O)C(N)CO + methane, C ⇌ N-methylacetamide, CNC(C)=O + ethanolamine, NCCO: exchange of groups with methane | 7.9 | 4.6